Geometry, calculated (isolated molecules, Å, at the energy minimum):

**C#Cc1cccc(S(=O)(=O)NCC(C)=O)c1, C11H11NO3S**

27
C#Cc1cccc(S(=O)(=O)NCC(C)=O)c1
C -0.2200 1.1169 0.7189
H -2.8158 1.3892 -2.1360
H 1.1567 -1.4101 1.5153
H 1.2271 -3.0896 1.0390
C 1.1055 2.9154 -0.2831
O -0.6730 -0.6208 3.0057
C -1.3216 0.2729 0.6790
O -2.8281 -1.3793 1.9924
H -3.1188 -0.3027 -0.3370
S -1.4570 -1.0133 1.8813
C -0.0391 2.0574 -0.2998
H 2.9279 4.2658 -0.2415
H -0.8375 2.8725 -2.1140
H 2.3383 -0.2415 -0.6871
C 0.8977 -1.7869 -0.6035
C 2.0787 3.6288 -0.2648
H 3.0409 -1.8393 -0.4644
H 0.4812 1.0560 1.5389
H -1.2510 -2.6739 0.4425
C -2.2654 0.3597 -0.3398
N -0.7016 -2.3077 1.2131
C 2.2600 -1.2885 -0.9877
C -0.9807 2.1432 -1.3299
C -2.0898 1.3063 -1.3407
O -0.0073 -1.9186 -1.3961
C 0.6969 -2.1501 0.8612
H 2.3960 -1.3617 -2.0620

Rotational constants (GHz): 0.644, 0.416, 0.352

**C#Cc1cccc(S(=O)(=O)NCC(C)C)c1, C12H15NO2S**

31
C#Cc1cccc(S(=O)(=O)NCC(C)C)c1
C -3.8817 -0.8164 -1.0214
H 2.0563 -1.0852 4.0241
H 0.4820 -0.5355 3.4474
H 1.8318 1.4464 -0.0888
C -0.9375 2.0613 -1.9874
H 0.9689 -1.3333 0.4188
C 2.0814 -0.3668 1.9834
S 1.1187 0.2689 -1.8103
C -0.5851 0.7346 -1.7559
C -1.5410 -0.2223 -1.4411
H -1.2504 -1.2521 -1.2944
O 1.8026 1.2317 -2.6093
H 2.3078 0.6662 2.2698
H 3.1812 -2.1136 1.3610
O 1.1636 -1.1276 -2.0907
H 3.8541 -0.6020 0.7545
C 1.3968 -1.0527 3.1582
C -3.2406 1.4891 -1.5680
C 3.3793 -1.0704 1.6139
C 1.1229 -0.3233 0.7999
H -5.4656 -2.3593 -0.5159
H -0.1737 2.7762 -2.2571
N 1.6828 0.4676 -0.2944
H -2.5614 3.4558 -2.0782
H -4.2803 1.7736 -1.4966
H 4.0786 -1.0540 2.4492
C -2.8831 0.1559 -1.3427
H 0.1518 0.0727 1.1153
H 1.1374 -2.0808 2.8991
C -2.2733 2.4315 -1.8922
C -4.7244 -1.6363 -0.7501

Rotational constants (GHz): 0.634, 0.310, 0.247

**C#Cc1cccc(S(=O)(=O)NCC2CC2)c1, C12H13NO2S**

29
C#Cc1cccc(S(=O)(=O)NCC2CC2)c1
H 1.9628 0.9811 1.7357
O 0.7807 2.9976 0.8375
H 0.6275 1.8002 -3.5588
C -0.1483 0.6974 1.5250
H 2.2781 -1.1699 2.9548
C 0.0015 -0.3175 -3.4270
H -1.1620 1.2786 -1.2562
H 1.8711 -0.0871 -4.6108
C 1.2939 -0.8723 2.6230
H -0.6249 -0.2343 -4.3010
H -0.3644 -0.9907 -2.6641
C -3.1562 -2.8407 3.0188
N -0.3077 1.7393 -0.9709
C -1.0827 -1.3031 2.4795
H -2.2414 0.2203 1.4881
C 1.1276 0.3262 1.9364
C -1.2550 -0.1001 1.7918
H 1.1283 0.1722 -1.0052
S -0.3662 2.1860 0.5959
C 0.2006 -1.6836 2.8907
H -3.9908 -3.4584 3.2403
C -2.2093 -2.1353 2.7704
H 2.1092 -0.8513 -2.9767
H 1.7354 1.8107 -1.2865
H 0.3260 -2.6131 3.4267
O -1.6943 2.6503 0.8232
C 0.7547 0.9025 -2.9704
C 1.4919 -0.2336 -3.6120
C 0.9139 1.1286 -1.4978

Rotational constants (GHz): 0.626, 0.309, 0.266